Enthalpies of homolysis (computed, gas phase, 298.15 K, some bonds left out, ±0.5 kcal/mol):

N#CCC(O)Cc1ccccc1

bond: radicals formed; enthalpy of homolysis (kcal/mol)
- C-C: N#CC[CH]O + benzyl radical, [CH2]c1ccccc1; 77.5
- C-C: [CH2]C#N + O[CH]Cc1ccccc1; 81.4
- C-H: N#CCC(O)[CH]c1ccccc1 + hydrogen atom, [H]; 91.6
- C-H: N#C[CH]C(O)Cc1ccccc1 + hydrogen atom, [H]; 94.5
- C-H: N#CC[C](O)Cc1ccccc1 + hydrogen atom, [H]; 95.2
- C-O: N#CC[CH]Cc1ccccc1 + hydroxyl radical, [OH]; 97.5
- C-C: [CH2]C(O)CC#N + phenyl radical, [c]1ccccc1; 105.2
- O-H: N#CCC([O])Cc1ccccc1 + hydrogen atom, [H]; 107.6
- C-H: N#CCC(O)Cc1[c]cccc1 + hydrogen atom, [H]; 112.6
- C-H: N#CCC(O)Cc1c[c]ccc1 + hydrogen atom, [H]; 112.8
- C-H: N#CCC(O)Cc1cc[c]cc1 + hydrogen atom, [H]; 113.1
- C-C: [C]#N + [CH2]C(O)Cc1ccccc1; 122.3

CC(C)C(F)c1ccccc1

- C-C: isopropyl radical, C[CH]C + F[CH]c1ccccc1; 78.6
- C-H: CC(C)[C](F)c1ccccc1 + hydrogen atom, [H]; 88.2
- C-C: methyl radical, [CH3] + C[CH]C(F)c1ccccc1; 89.7
- C-H: C[C](C)C(F)c1ccccc1 + hydrogen atom, [H]; 97.4
- C-H: [CH2]C(C)C(F)c1ccccc1 + hydrogen atom, [H]; 101.9
- C-F: CC(C)[CH]c1ccccc1 + fluorine atom, [F]; 102.9
- C-C: CC(C)[CH]F + phenyl radical, [c]1ccccc1; 103.7
- C-H: CC(C)C(F)c1c[c]ccc1 + hydrogen atom, [H]; 112.7
- C-H: CC(C)C(F)c1[c]cccc1 + hydrogen atom, [H]; 112.8
- C-H: CC(C)C(F)c1cc[c]cc1 + hydrogen atom, [H]; 112.9

OCc1ccc2ccc(Br)cc2n1

- C-H: O[CH]c1ccc2ccc(Br)cc2n1 + hydrogen atom, [H]; 78.7
- C-Br: OCc1ccc2cc[c]cc2n1 + bromine atom, [Br]; 81.9
- C-O: hydroxyl radical, [OH] + [CH2]c1ccc2ccc(Br)cc2n1; 84.8
- C-C: [CH2]O + Brc1ccc2cc[c]nc2c1; 97.6
- O-H: [O]Cc1ccc2ccc(Br)cc2n1 + hydrogen atom, [H]; 107.1
- C-H: OCc1c[c]c2ccc(Br)cc2n1 + hydrogen atom, [H]; 112.8
- C-H: OCc1ccc2[c]cc(Br)cc2n1 + hydrogen atom, [H]; 113.2
- C-H: OCc1[c]cc2ccc(Br)cc2n1 + hydrogen atom, [H]; 113.7
- C-H: OCc1ccc2c[c]c(Br)cc2n1 + hydrogen atom, [H]; 114.5
- C-H: OCc1ccc2ccc(Br)[c]c2n1 + hydrogen atom, [H]; 116.2

C1CC2CCSC2C1

- C-H: [CH]1CC2CCCC2S1 + hydrogen atom, [H]; 92.0
- C-H: C1C[C]2SCCC2C1 + hydrogen atom, [H]; 92.6
- C-H: [CH]1CCC2SCCC12 + hydrogen atom, [H]; 96.5
- C-H: [CH]1CCC2CCSC12 + hydrogen atom, [H]; 96.9
- C-H: [CH]1CC2CCSC2C1 + hydrogen atom, [H]; 97.7
- C-H: C1C[C]2CCSC2C1 + hydrogen atom, [H]; 97.9
- C-H: [CH]1CSC2CCCC12 + hydrogen atom, [H]; 99.3

CS(=O)(=O)C(N)(O)CF

- C-S: C[S](=O)=O + N[C](O)CF; 65.1
- C-C: CS(=O)(=O)[C](N)O + [CH2]F; 81.8
- C-N: CS(=O)(=O)[C](O)CF + amino radical, [NH2]; 84.7
- C-O: CS(=O)(=O)[C](N)CF + hydroxyl radical, [OH]; 87.9
- C-H: CS(=O)(=O)C(N)(O)[CH]F + hydrogen atom, [H]; 100.5
- N-H: CS(=O)(=O)C([NH])(O)CF + hydrogen atom, [H]; 104.3
- C-H: [CH2]S(=O)(=O)C(N)(O)CF + hydrogen atom, [H]; 104.9
- C-F: [CH2]C(N)(O)S(C)(=O)=O + fluorine atom, [F]; 110.4

CC(=O)Nc1ccnc(CO)n1

- C-H: CC(=O)Nc1ccnc([CH]O)n1 + hydrogen atom, [H]; 80.6
- C-O: [CH2]c1nccc(NC(C)=O)n1 + hydroxyl radical, [OH]; 86.3
- C-C: methyl radical, [CH3] + O=[C]Nc1ccnc(CO)n1; 89.6
- C-N: acetyl radical, C[C]=O + [NH]c1ccnc(CO)n1; 91.5
- C-H: [CH2]C(=O)Nc1ccnc(CO)n1 + hydrogen atom, [H]; 98.0
- C-C: CC(=O)Nc1ccn[c]n1 + [CH2]O; 100.4
- C-H: CC(=O)Nc1c[c]nc(CO)n1 + hydrogen atom, [H]; 108.5
- N-H: CC(=O)[N]c1ccnc(CO)n1 + hydrogen atom, [H]; 108.8
- O-H: CC(=O)Nc1ccnc(C[O])n1 + hydrogen atom, [H]; 109.0
- C-N: CC([NH])=O + OCc1n[c]ccn1; 112.2
- C-H: CC(=O)Nc1[c]cnc(CO)n1 + hydrogen atom, [H]; 115.8

CNCCO

- C-C: [CH2]NC + [CH2]O; 80.9
- C-N: methyl radical, [CH3] + [NH]CCO; 81.6
- C-N: C[NH] + [CH2]CO; 84.7
- C-H: CN[CH]CO + hydrogen atom, [H]; 91.6
- C-H: [CH2]NCCO + hydrogen atom, [H]; 92.7
- C-H: CNC[CH]O + hydrogen atom, [H]; 93.5
- N-H: C[N]CCO + hydrogen atom, [H]; 94.1
- C-O: [CH2]CNC + hydroxyl radical, [OH]; 96.2
- O-H: CNCC[O] + hydrogen atom, [H]; 105.6